Distorted molecules: calculated positions (Å) and forces (eV/Å, ±0.009); atoms in the order of the SMILES, hydrogens last

**C=C/C=C(/SC)C(=O)C(C)C**

Energy above the relaxed shape: 9.94 eV

atom x y z Fx Fy Fz
C1 -1.64 -3.64 0.73 7.86 -3.48 -3.11
C2 -1.05 -2.50 0.36 4.52 1.64 1.88
C3 -1.55 -1.06 0.86 4.29 -6.18 -3.67
C4 -0.83 -0.03 0.54 0.26 3.18 1.10
S5 -1.79 1.46 0.95 -0.53 -0.22 -1.98
C6 -0.76 2.35 2.00 9.39 -10.64 -0.52
C7 0.60 0.07 0.05 1.08 -6.16 6.40
O8 1.48 -0.72 0.71 -3.89 3.82 -3.41
C9 0.90 0.99 -0.96 -9.64 -2.13 -1.67
C10 0.08 0.32 -2.31 -0.68 13.59 1.67
C11 2.16 1.08 -1.07 17.72 4.26 -3.32
H12 -2.55 -3.67 0.93 -8.40 -0.04 2.37
H13 -1.25 -4.85 0.56 -0.56 3.96 0.35
H14 0.16 -2.53 0.22 -3.12 0.01 -0.17
H15 -2.50 -1.28 1.01 -4.59 0.80 1.68
H16 -1.03 3.14 2.32 -4.13 10.42 3.34
H17 0.49 2.52 1.68 -3.61 -0.42 0.24
H18 -0.57 1.73 2.99 -0.46 0.93 -1.81
H19 0.45 1.87 -0.64 -1.27 1.76 -0.11
H20 -0.89 0.43 -1.94 -1.63 -0.73 -0.59
H21 0.58 -0.43 -2.49 4.16 -8.08 -2.25
H22 0.42 1.38 -3.19 -1.37 -3.61 2.37
H23 2.68 1.82 -1.89 -2.21 -1.01 1.04
H24 2.82 0.24 -1.45 -1.34 0.10 1.15
H25 2.82 1.64 -0.23 -1.85 -1.79 -0.96

Bond to hydrogen, length, relaxed length, force on H away from its neighbour:
C1–H12 0.93 1.08 8.71
C1–H13 1.28 1.08 -3.95
C2–H14 1.22 1.09 -3.08
C3–H15 0.99 1.08 4.50
C6–H16 0.89 1.09 11.65
C6–H17 1.30 1.09 -3.58
C6–H18 1.18 1.09 -2.08
C9–H19 1.04 1.09 2.01
C10–H20 1.04 1.09 1.23
C10–H21 0.92 1.10 9.30
C10–H22 1.42 1.09 -4.49
C11–H23 1.22 1.09 -2.25
C11–H24 1.13 1.09 -1.24
C11–H25 1.21 1.10 -2.51

**CC[C@@H](CO)OC(C)=O**

Energy above the relaxed shape: 4.97 eV

atom x y z Fx Fy Fz
C1 -0.77 -2.47 -0.10 -0.58 1.97 -1.47
C2 0.30 -1.61 0.59 -1.55 -9.33 4.21
C3 0.00 -0.33 0.72 1.66 10.11 0.65
C4 1.17 0.48 1.53 -1.36 -3.24 4.10
O5 0.62 1.54 2.25 0.17 0.62 -1.09
O6 0.07 0.29 -0.70 -0.97 -2.05 1.45
C7 -0.58 1.40 -0.95 3.39 4.22 0.83
C8 -0.39 1.73 -2.39 -19.24 2.66 6.36
O9 -0.82 2.33 -0.16 -0.79 -2.41 -0.33
H10 -0.54 -3.55 -0.04 -0.33 0.74 -0.23
H11 -1.83 -2.20 0.37 2.09 -0.77 -1.23
H12 -0.62 -2.00 -1.19 -1.25 -1.70 1.90
H13 0.42 -2.10 1.75 -0.28 1.50 -2.81
H14 1.21 -1.80 0.18 2.55 -0.32 -1.25
H15 -0.89 0.10 1.15 -0.48 -0.76 0.05
H16 2.02 0.71 0.96 0.93 0.50 -1.21
H17 1.61 -0.26 2.48 -1.30 1.67 -2.91
H18 0.28 2.16 1.57 -0.12 -0.16 0.51
H19 0.35 1.66 -2.77 16.48 -1.72 -7.20
H20 -0.87 2.77 -2.59 0.90 -1.81 0.35
H21 -1.07 1.00 -2.85 0.08 0.26 -0.68

Bond to hydrogen, length, relaxed length, force on H away from its neighbour:
C1–H10 1.11 1.10 -0.80
C1–H11 1.19 1.08 -2.52
C1–H12 1.20 1.08 -2.56
C2–H13 1.26 1.09 -3.18
C2–H14 1.02 1.10 2.85
C3–H15 1.08 1.09 0.11
C4–H16 1.05 1.10 1.52
C4–H17 1.28 1.09 -3.57
O5–H18 0.98 0.97 -0.41
C8–H19 0.83 1.09 18.03
C8–H20 1.16 1.09 -2.05
C8–H21 1.10 1.08 0.06

**C=COC/C=C/S**

Energy above the relaxed shape: 0.35 eV

atom x y z Fx Fy Fz
C1 2.41 1.22 0.95 0.55 0.18 0.13
C2 1.16 1.41 1.39 4.28 1.82 1.63
O3 0.11 0.92 0.93 -5.61 -2.99 -2.94
C4 0.18 0.04 -0.25 0.52 0.46 0.60
C5 -1.18 -0.40 -0.69 -0.01 0.41 0.38
C6 -1.51 -1.69 -0.77 0.01 -0.05 0.02
S7 -3.03 -2.36 -1.30 0.05 0.00 -0.01
H8 2.66 0.60 0.11 -0.01 -0.02 -0.02
H9 3.21 1.73 1.46 0.04 -0.01 -0.02
H10 0.94 2.05 2.23 0.24 0.16 0.17
H11 0.81 -0.81 0.00 -0.02 0.06 0.01
H12 0.67 0.62 -1.04 -0.02 0.00 0.05
H13 -1.88 0.37 -0.96 -0.01 -0.03 -0.02
H14 -0.80 -2.46 -0.48 -0.01 0.00 0.01
H15 -3.64 -1.19 -1.54 -0.01 0.01 0.00

Bond to hydrogen, length, relaxed length, force on H away from its neighbour:
C1–H8 1.07 1.07 0.02
C1–H9 1.08 1.08 0.02
C2–H10 1.08 1.08 0.18
C4–H11 1.09 1.09 -0.06
C4–H12 1.10 1.10 -0.04
C5–H13 1.08 1.08 -0.01
C6–H14 1.09 1.09 0.00
S7–H15 1.34 1.34 0.01

**COc1ccc(-c2cccnc2S)cc1**

Energy above the relaxed shape: 4.46 eV

atom x y z Fx Fy Fz
C1 -1.71 -2.68 3.50 -1.76 0.70 -0.50
O2 -0.41 -2.60 3.05 -1.00 1.98 -1.14
C3 -0.32 -1.69 2.02 3.14 -0.01 -3.03
C4 -1.28 -0.68 1.36 -3.73 -11.55 13.13
C5 -0.96 0.03 0.45 -0.42 9.24 -9.29
C6 0.30 0.11 -0.20 -6.15 1.23 1.42
C7 0.56 1.01 -1.20 2.39 4.42 -3.39
C8 1.66 1.90 -1.10 0.93 -0.06 2.68
C9 2.02 2.79 -2.11 -1.04 0.45 -1.85
C10 1.21 2.87 -3.24 -2.11 -2.25 0.01
N11 0.04 1.99 -3.42 3.60 3.05 0.71
C12 -0.18 1.19 -2.41 -0.91 -1.85 0.55
S13 -1.55 0.06 -2.71 0.78 -1.53 4.42
C14 1.10 -0.70 0.35 7.86 -6.44 2.03
C15 0.91 -1.80 1.35 -3.78 5.03 -1.05
H16 -1.70 -3.42 4.20 -0.26 -2.33 1.88
H17 -2.16 -1.83 3.98 0.66 1.11 0.39
H18 -2.46 -2.88 2.74 0.23 -0.64 -0.57
H19 -2.31 -0.90 1.81 1.32 1.41 -0.98
H20 -1.82 0.74 0.24 1.40 -0.70 -0.68
H21 2.26 2.01 -0.10 -1.24 -0.77 -2.01
H22 2.87 3.47 -2.12 -0.10 -0.31 0.62
H23 1.42 3.56 -4.04 -0.25 -0.28 0.11
H24 -1.64 0.56 -3.81 -0.72 1.73 -4.46
H25 2.12 -0.69 -0.09 -0.57 -0.27 0.44
H26 1.69 -2.38 1.66 1.72 -1.38 0.56

Bond to hydrogen, length, relaxed length, force on H away from its neighbour:
C1–H16 1.02 1.08 2.98
C1–H17 1.07 1.09 0.78
C1–H18 1.09 1.09 0.36
C4–H19 1.15 1.07 -1.84
C5–H20 1.13 1.08 -1.37
C8–H21 1.17 1.08 -2.42
C9–H22 1.09 1.08 -0.28
C10–H23 1.08 1.08 -0.31
S13–H24 1.21 1.34 4.82
C14–H25 1.11 1.08 -0.70
C15–H26 1.02 1.08 2.27